Isomers, computed (isolated molecules, 298.15 K, ±2 kJ/mol)

C16H14N6O2

isomer,relative enthalpy (kJ/mol)
C=Cn1cc(C(=O)[C@H]2C[C@H](NC(C)=O)c3nnccc32)c(C#N)n1,3.9
C=Cn1cc(C(=O)[C@H]2C[C@@H](NC(C)=O)c3nnccc32)c(C#N)n1,0.0

C10H13BrN2O2

isomer,relative enthalpy (kJ/mol)
CN(C)C[C@H](Br)c1ccc([N+](=O)[O-])cc1,298.1
C[C@H]1C[C@H]2[C@@H](C#N)[C@@H](Br)C[C@@]2([N+](=O)[O-])C1,232.4
COc1ccc([C@H](N)C(=O)NCBr)cc1,0.0